Computed geometry and vibrations (gas phase, Å, at the energy minimum)

**O=[N+]([O-])[C@H](c1ccccc1)c1ccco1, C11H9NO3**

24
O=[N+]([O-])[C@H](c1ccccc1)c1ccco1
H 3.675 0.055 -0.286
N -0.878 1.773 -1.307
H -3.988 -1.985 -1.804
C 2.810 0.305 0.311
C 0.441 0.711 0.477
H -1.878 -3.670 -1.393
C -1.437 -0.525 -0.608
C 2.951 0.555 1.672
H 0.090 -2.051 -0.371
C -1.931 -2.614 -1.201
H -0.281 1.236 2.427
C 0.586 0.969 1.837
C -0.904 -1.771 -0.670
O -0.564 1.346 -2.405
O -2.722 -0.533 -1.056
O -1.120 2.936 -1.035
C 1.838 0.886 2.436
H 1.446 0.191 -1.347
C 1.558 0.378 -0.288
C -3.001 -1.812 -1.418
H 1.943 1.088 3.492
H -1.630 1.250 0.546
H 3.927 0.499 2.134
C -0.930 0.784 -0.143

Harmonic vibrations (cm^-1): 33, 51, 57, 76, 100, 134, 244, 271, 302, 321, 406, 410, 501, 584, 608, 621, 643, 700, 708, 737, 758, 798, 829, 854, 863, 880, 889, 901, 916, 942, 980, 994, 1012, 1019, 1034, 1052, 1102, 1108, 1169, 1176, 1204, 1210, 1232, 1263, 1294, 1323, 1350, 1375, 1388, 1429, 1491, 1534, 1543, 1619, 1635, 1644, 1654, 3114, 3181, 3187, 3194, 3203, 3212, 3264, 3275, 3294
Zero-point energy: 478 kJ/mol
Entropy at 298.15 K (vibrations below 60 cm^-1 counted as 60): 465.9 J/(mol K)
Rotational constants (GHz): 0.986, 0.463, 0.380

**O=[N+]([O-])c1ccc([C@H](Br)c2ccccc2)cc1, C13H10BrNO2**

27
O=[N+]([O-])c1ccc([C@H](Br)c2ccccc2)cc1
H 1.510 0.352 4.015
C 1.260 -0.884 -0.466
H -0.978 2.741 1.501
H -0.427 1.290 -0.442
C 1.106 0.544 3.034
H -0.579 -2.792 -0.621
H -1.042 0.431 -4.331
C 0.880 0.010 0.684
C 0.010 1.088 0.525
Br 2.977 -0.243 -1.190
H -2.397 -3.065 -2.263
C 1.421 -0.253 1.944
C 0.245 1.613 2.839
H 1.511 -1.868 -0.081
C -0.309 1.901 1.603
O -0.825 3.423 3.782
H 0.790 0.687 -2.702
H 2.100 -1.086 2.069
C -0.683 -2.083 -1.432
C -1.710 -2.236 -2.356
C -0.948 -0.273 -3.516
N -0.096 2.464 3.986
C 0.218 -1.025 -1.541
C 0.081 -0.122 -2.594
C -1.846 -1.328 -3.400
H -2.641 -1.446 -4.122
O 0.371 2.161 5.074

Harmonic vibrations (cm^-1): 11, 31, 49, 55, 70, 122, 140, 197, 232, 267, 300, 319, 406, 409, 415, 493, 509, 527, 609, 622, 640, 669, 687, 711, 715, 763, 775, 827, 848, 856, 860, 875, 887, 939, 986, 991, 998, 1010, 1018, 1034, 1051, 1103, 1124, 1134, 1174, 1187, 1202, 1203, 1209, 1228, 1298, 1326, 1342, 1352, 1372, 1386, 1450, 1486, 1532, 1534, 1587, 1632, 1647, 1652, 1656, 3110, 3172, 3185, 3186, 3194, 3202, 3205, 3211, 3236, 3236
Zero-point energy: 530 kJ/mol
Entropy at 298.15 K (vibrations below 60 cm^-1 counted as 60): 515.5 J/(mol K)
Rotational constants (GHz): 0.557, 0.206, 0.169

**O=[N+]([O-])c1ccc([C@H](S)c2ccccc2)cc1, C13H11NO2S**

28
O=[N+]([O-])c1ccc([C@H](S)c2ccccc2)cc1
H 0.244 2.337 2.613
C -2.775 -1.513 -0.710
C -3.982 -0.839 -0.836
C 2.524 -1.009 0.942
H 3.356 0.648 -1.902
H -2.984 2.223 0.218
H -4.859 -1.358 -1.195
H 2.924 -1.779 1.582
H -2.709 -2.560 -0.970
O 4.903 -2.129 0.297
O 5.117 -0.906 -1.478
C 0.816 0.606 0.372
H -0.707 -1.383 -0.163
C 2.770 0.368 -1.041
C 1.555 0.974 -0.753
N 4.516 -1.266 -0.477
C -4.055 0.511 -0.504
C -2.926 1.175 -0.047
C 3.232 -0.617 -0.184
H -4.989 1.045 -0.603
H 0.754 -0.666 2.097
C -1.708 0.503 0.087
C -0.513 1.277 0.613
S -0.854 1.605 2.382
H 1.176 1.745 -1.411
H -0.499 2.243 0.110
C -1.641 -0.846 -0.250
C 1.314 -0.388 1.216

Harmonic vibrations (cm^-1): 14, 31, 42, 61, 101, 131, 154, 211, 247, 263, 277, 305, 351, 408, 419, 443, 484, 509, 528, 598, 624, 634, 680, 708, 710, 735, 761, 782, 819, 843, 854, 859, 874, 892, 929, 970, 987, 990, 1003, 1009, 1018, 1035, 1052, 1105, 1121, 1134, 1174, 1195, 1198, 1204, 1221, 1228, 1291, 1325, 1340, 1353, 1371, 1386, 1446, 1486, 1531, 1533, 1585, 1632, 1646, 1651, 1654, 2686, 3065, 3176, 3184, 3186, 3195, 3202, 3203, 3211, 3233, 3236
Zero-point energy: 555 kJ/mol
Entropy at 298.15 K (vibrations below 60 cm^-1 counted as 60): 511.1 J/(mol K)
Rotational constants (GHz): 0.876, 0.212, 0.192

**OB(O)[C@H](CF)c1ccccc1, C8H10BFO2**

22
OB(O)[C@H](CF)c1ccccc1
H 2.328 -1.370 3.163
H 3.238 -0.607 0.990
H -1.609 -0.309 1.861
H -0.107 -1.214 3.590
C 2.177 -0.547 1.185
C 0.301 -0.886 2.644
H 0.176 -1.698 -1.308
C 1.327 -0.040 0.206
H -2.017 -0.630 -3.588
C -0.987 0.578 -0.624
H -1.471 2.394 -1.682
C -0.050 0.056 0.435
C -0.547 -0.376 1.667
O -0.427 -1.538 -2.038
F 0.478 1.974 -1.898
H -1.991 0.641 -0.190
H 1.735 0.298 -0.737
B -1.121 -0.379 -1.890
O -2.003 -0.008 -2.857
H -0.438 2.648 -0.247
C 1.667 -0.974 2.405
C -0.658 1.988 -1.085

Harmonic vibrations (cm^-1): 28, 53, 85, 95, 145, 200, 277, 290, 317, 411, 432, 483, 539, 566, 586, 625, 630, 685, 717, 780, 805, 831, 866, 935, 957, 993, 1009, 1017, 1024, 1046, 1049, 1066, 1085, 1106, 1174, 1184, 1205, 1220, 1281, 1303, 1336, 1367, 1384, 1419, 1446, 1487, 1514, 1533, 1628, 1653, 3024, 3065, 3127, 3170, 3183, 3192, 3201, 3209, 3833, 3856
Zero-point energy: 459 kJ/mol
Entropy at 298.15 K (vibrations below 60 cm^-1 counted as 60): 439.5 J/(mol K)
Rotational constants (GHz): 1.611, 0.609, 0.561

**OB(O)[C@H](S)c1ccccc1, C7H9BO2S**

20
OB(O)[C@H](S)c1ccccc1
C 0.246 -0.218 -1.449
H -1.852 -0.547 -2.564
C -1.074 0.994 1.906
O 2.087 0.868 -2.907
C -0.173 -1.360 0.750
H 2.050 0.643 0.221
S -0.958 0.445 -2.648
C -0.690 0.978 0.572
H -0.755 1.882 -0.021
H -1.307 -0.154 3.708
H 0.178 -2.281 0.301
H -1.424 1.915 2.352
H 1.454 0.645 -3.593
C -0.557 -1.346 2.088
C -0.236 -0.201 -0.023
B 1.638 0.549 -1.668
H 0.441 -1.253 -1.740
O 2.445 0.863 -0.626
C -1.008 -0.169 2.670
H -0.504 -2.255 2.671

Harmonic vibrations (cm^-1): 20, 48, 84, 156, 172, 248, 255, 316, 358, 409, 458, 513, 552, 558, 625, 629, 634, 711, 740, 764, 825, 860, 862, 929, 952, 990, 1008, 1018, 1041, 1050, 1051, 1098, 1157, 1174, 1201, 1209, 1258, 1332, 1351, 1368, 1464, 1486, 1530, 1630, 1650, 2698, 3039, 3170, 3178, 3189, 3198, 3210, 3842, 3851
Zero-point energy: 401 kJ/mol
Entropy at 298.15 K (vibrations below 60 cm^-1 counted as 60): 429.7 J/(mol K)
Rotational constants (GHz): 1.621, 0.632, 0.548

**OB(O)[C@H](c1ccccc1)[C@H]1CO1, C9H11BO3**

24
OB(O)[C@H](c1ccccc1)[C@H]1CO1
C 0.135 0.663 0.263
O -2.689 -0.006 -1.086
H -1.340 2.093 0.876
H -0.382 -2.105 -1.560
C 1.435 0.501 -0.220
C 0.487 3.058 0.301
C 2.254 1.605 -0.433
H -3.061 -0.151 -1.959
C -0.330 1.955 0.515
H 0.113 4.051 0.506
C -0.497 -3.096 0.865
H -0.185 -3.839 1.586
C -0.775 -0.532 0.471
C 1.784 2.887 -0.172
H 1.811 -0.491 -0.432
H -1.505 -0.264 1.240
O 0.555 -2.633 0.002
B -1.571 -0.758 -0.891
H 2.422 3.743 -0.337
H 3.259 1.461 -0.804
H -1.439 -3.282 0.365
O -1.164 -1.618 -1.858
C -0.007 -1.725 0.979
H 0.692 -1.518 1.783

Harmonic vibrations (cm^-1): 30, 63, 78, 111, 157, 205, 244, 296, 311, 366, 409, 420, 488, 546, 594, 625, 640, 679, 712, 750, 770, 794, 833, 853, 860, 886, 932, 969, 989, 1005, 1018, 1033, 1052, 1073, 1100, 1113, 1118, 1169, 1173, 1181, 1196, 1205, 1227, 1274, 1308, 1336, 1367, 1389, 1430, 1458, 1487, 1532, 1533, 1631, 1652, 3046, 3119, 3134, 3176, 3180, 3190, 3198, 3209, 3216, 3690, 3852
Zero-point energy: 506 kJ/mol
Entropy at 298.15 K (vibrations below 60 cm^-1 counted as 60): 446.1 J/(mol K)
Rotational constants (GHz): 1.307, 0.584, 0.483